**Conformers, computed (isolated molecules, atoms numbered as in the SMILES, hydrogens last, machine-learned potential, ±0.4 kJ/mol)**

CC[C@H]1C[C@@](C)(NC)[C@]2(OC)CC[C@@H]12:

conformer	shape	relative energy (kJ/mol)
1	C1-C2-C3-C4 176°; C4-C5-N7-C8 -176°; C5-C9-O10-C11 -103°	0.0
2	C1-C2-C3-C4 177°; C4-C5-N7-C8 -63°; C5-C9-O10-C11 -101°	0.4
3	C1-C2-C3-C4 68°; C4-C5-N7-C8 -176°; C5-C9-O10-C11 -103°	1.1
4	C1-C2-C3-C4 69°; C4-C5-N7-C8 -63°; C5-C9-O10-C11 -101°	1.6
5	C1-C2-C3-C4 176°; C4-C5-N7-C8 -174°; C5-C9-O10-C11 -87°	6.8

C(=C/[C@H]1CC[C@H]2CCNC[C@@H]2NC1)/c1cncnc1:

conformer	shape	relative energy (kJ/mol)
1	C1-C2-C3-C4 106°; C2-C1-C14-C15 144°; C5 on C6 equatorial; N12 on C11 equatorial	0.0
2	C1-C2-C3-C4 109°; C2-C1-C14-C15 139°; C5 on C6 equatorial; N12 on C11 equatorial	0.1
3	C1-C2-C3-C4 126°; C2-C1-C14-C15 -140°; C5 on C6 equatorial; N12 on C11 equatorial	0.3
4	C1-C2-C3-C4 109°; C2-C1-C14-C15 -41°; C5 on C6 equatorial; N12 on C11 equatorial	11.8
5	C1-C2-C3-C4 -34°; C2-C1-C14-C15 -68°; C5 on C6 equatorial; N12 on C11 equatorial	12.6